Geometry and vibrations, calculated (isolated molecules, Å, at the energy minimum)

**C=C(CCC(C)C)Oc1ccnc(OC)n1, C12H18N2O2**

34
C=C(CCC(C)C)Oc1ccnc(OC)n1
C 0.835 0.669 -2.730
C 0.520 0.404 -1.468
C 0.996 1.138 -0.255
C 1.625 0.213 0.788
C 2.785 -0.638 0.277
C 3.948 0.220 -0.205
C 3.247 -1.596 1.367
O -0.223 -0.761 -1.226
C -1.423 -0.653 -0.636
C -2.051 -1.846 -0.251
C -3.286 -1.699 0.329
N -3.872 -0.504 0.529
C -3.168 0.537 0.120
O -3.665 1.764 0.280
C -4.956 1.851 0.882
N -1.963 0.533 -0.464
H 0.450 0.065 -3.536
H 1.482 1.502 -2.958
H 0.154 1.667 0.191
H 1.711 1.891 -0.588
H 1.974 0.824 1.626
H 0.853 -0.448 1.190
H 2.422 -1.230 -0.569
H 4.315 0.855 0.605
H 3.663 0.863 -1.037
H 4.777 -0.405 -0.541
H 4.054 -2.238 1.012
H 2.430 -2.234 1.705
H 3.618 -1.041 2.231
H -1.583 -2.803 -0.410
H -3.851 -2.562 0.656
H -5.182 2.911 0.912
H -4.942 1.433 1.885
H -5.694 1.318 0.288

Frequencies (harmonic, cm-1): 14, 37, 44, 67, 96, 104, 111, 168, 189, 219, 233, 243, 254, 280, 296, 353, 361, 408, 413, 439, 467, 492, 515, 603, 638, 651, 719, 735, 780, 801, 806, 818, 832, 887, 904, 926, 930, 954, 973, 1000, 1002, 1003, 1016, 1048, 1106, 1130, 1139, 1154, 1187, 1203, 1212, 1220, 1265, 1270, 1277, 1317, 1343, 1357, 1378, 1380, 1402, 1406, 1421, 1424, 1433, 1479, 1488, 1495, 1496, 1498, 1502, 1509, 1511, 1512, 1520, 1624, 1638, 1721, 3019, 3023, 3024, 3031, 3058, 3060, 3069, 3094, 3100, 3107, 3109, 3114, 3141, 3171, 3172, 3186, 3239, 3270
Zero-point energy: 758.6 kJ/mol
Entropy at 298.15 K (vibrations below 60 cm^-1 counted as 60): 541.7 J/(mol K)
Rotational constants (GHz): 0.989, 0.265, 0.253

**N#CNNc1cnno1, C3H3N5O**

12
N#CNNc1cnno1
N -0.731 1.092 2.909
C -0.107 1.201 1.938
N 0.615 1.270 0.798
N -0.085 1.051 -0.399
C -0.146 -0.279 -0.763
C 0.572 -1.370 -0.375
N 0.101 -2.409 -1.136
N -0.800 -2.066 -1.914
O -1.015 -0.595 -1.697
H 1.231 2.064 0.732
H -0.979 1.524 -0.450
H 1.345 -1.482 0.357

Frequencies (harmonic, cm-1): 54, 72, 206, 214, 308, 365, 453, 520, 538, 625, 664, 697, 733, 766, 826, 954, 1034, 1062, 1118, 1195, 1291, 1377, 1471, 1484, 1537, 1637, 2287, 3319, 3535, 3607
Zero-point energy: 203.1 kJ/mol
Entropy at 298.15 K (vibrations below 60 cm^-1 counted as 60): 370.3 J/(mol K)
Rotational constants (GHz): 4.408, 0.987, 0.927

**NC(=O)[C@H]1SCCC[C@@H]1C[C@H](c1ncsn1)C(F)F, C11H15F2N3OS2**

34
NC(=O)[C@H]1SCCC[C@@H]1C[C@H](c1ncsn1)C(F)F
N 3.477 0.952 -0.848
C 2.278 0.321 -0.713
O 2.158 -0.885 -0.789
C 1.102 1.257 -0.444
S 0.814 2.083 -2.046
C -0.659 3.032 -1.617
C -1.751 2.147 -1.044
C -1.307 1.474 0.247
C -0.121 0.515 0.090
C 0.212 -0.142 1.445
C -0.406 -1.531 1.690
C 0.120 -2.543 0.718
N -0.459 -2.686 -0.514
C 0.229 -3.574 -1.184
S 1.531 -4.192 -0.286
N 1.171 -3.270 1.024
C -1.917 -1.533 1.668
F -2.375 -2.755 2.044
F -2.391 -0.639 2.582
H 3.495 1.939 -1.029
H 4.242 0.398 -1.192
H 1.415 2.020 0.276
H -0.971 3.506 -2.547
H -0.389 3.819 -0.910
H -2.635 2.757 -0.848
H -2.028 1.393 -1.783
H -1.032 2.246 0.975
H -2.149 0.940 0.685
H -0.370 -0.257 -0.641
H 1.289 -0.277 1.546
H -0.105 0.518 2.255
H -0.114 -1.857 2.689
H -0.003 -3.877 -2.193
H -2.351 -1.299 0.698

Frequencies (harmonic, cm-1): 33, 44, 50, 65, 80, 91, 95, 114, 129, 158, 199, 215, 244, 274, 300, 319, 344, 371, 381, 404, 406, 460, 473, 506, 522, 533, 561, 596, 618, 666, 680, 710, 743, 779, 825, 827, 836, 847, 858, 869, 882, 920, 939, 959, 999, 1011, 1066, 1079, 1084, 1104, 1107, 1112, 1134, 1159, 1174, 1194, 1224, 1235, 1255, 1264, 1280, 1299, 1316, 1325, 1342, 1345, 1366, 1384, 1391, 1398, 1400, 1417, 1429, 1449, 1470, 1485, 1492, 1498, 1532, 1632, 1770, 3005, 3017, 3032, 3039, 3046, 3069, 3081, 3083, 3097, 3100, 3106, 3125, 3236, 3585, 3717
Zero-point energy: 696.7 kJ/mol
Entropy at 298.15 K (vibrations below 60 cm^-1 counted as 60): 581.8 J/(mol K)
Rotational constants (GHz): 0.406, 0.261, 0.185

**NC(=O)[C@H]1SCCC[C@@H]1C[C@@H](c1ncsn1)C(F)F, C11H15F2N3OS2**

34
NC(=O)[C@H]1SCCC[C@@H]1C[C@@H](c1ncsn1)C(F)F
N 1.470 2.171 2.985
C 0.747 1.799 1.892
O 0.401 2.585 1.034
C 0.418 0.308 1.835
S -0.860 0.085 3.119
C -1.238 -1.656 2.836
C -1.623 -1.913 1.391
C -0.486 -1.596 0.430
C -0.023 -0.137 0.443
C 1.144 0.058 -0.533
C 0.794 -0.234 -1.998
C -0.383 0.584 -2.439
N -1.636 0.032 -2.461
C -2.482 0.963 -2.825
S -1.718 2.454 -3.120
N -0.235 1.851 -2.759
C 1.984 0.061 -2.884
F 3.046 -0.692 -2.489
F 1.707 -0.295 -4.165
H 1.506 1.557 3.779
H 1.549 3.158 3.156
H 1.301 -0.263 2.142
H -2.056 -1.883 3.518
H -0.378 -2.264 3.124
H -1.904 -2.963 1.280
H -2.499 -1.312 1.140
H 0.372 -2.238 0.661
H -0.810 -1.847 -0.580
H -0.854 0.509 0.149
H 1.968 -0.596 -0.242
H 1.492 1.090 -0.474
H 0.547 -1.286 -2.142
H -3.543 0.801 -2.927
H 2.281 1.108 -2.877

Frequencies (harmonic, cm-1): 17, 32, 47, 50, 67, 72, 81, 100, 135, 160, 188, 208, 250, 258, 296, 306, 338, 356, 384, 407, 420, 462, 479, 509, 526, 538, 562, 583, 619, 652, 677, 712, 732, 760, 818, 836, 840, 850, 861, 868, 882, 924, 948, 979, 1006, 1052, 1059, 1082, 1093, 1108, 1112, 1114, 1138, 1157, 1168, 1194, 1209, 1228, 1233, 1262, 1282, 1294, 1318, 1323, 1350, 1352, 1368, 1389, 1391, 1396, 1400, 1415, 1420, 1455, 1469, 1484, 1492, 1494, 1515, 1632, 1771, 3000, 3020, 3033, 3038, 3041, 3061, 3082, 3087, 3098, 3106, 3106, 3123, 3235, 3584, 3715
Zero-point energy: 695.9 kJ/mol
Entropy at 298.15 K (vibrations below 60 cm^-1 counted as 60): 589.9 J/(mol K)
Rotational constants (GHz): 0.412, 0.203, 0.191

**CC(=O)N[C@H]1CC[C@H](S(C)(=O)=O)[C@H](N)C1, C9H18N2O3S**

33
CC(=O)N[C@H]1CC[C@H](S(C)(=O)=O)[C@H](N)C1
C 1.037 -0.236 4.724
C 0.487 -0.223 3.318
O -0.668 -0.542 3.082
N 1.360 0.162 2.352
C 1.038 0.238 0.931
C 0.677 -1.132 0.359
C 0.351 -1.041 -1.131
C -0.761 -0.019 -1.340
S -1.306 0.093 -3.039
C -2.017 -1.489 -3.381
O -0.158 0.251 -3.893
O -2.362 1.063 -3.095
C -0.363 1.376 -0.834
N 0.837 1.853 -1.525
C -0.064 1.263 0.659
H 0.429 0.427 5.336
H 0.935 -1.242 5.124
H 2.078 0.072 4.786
H 2.290 0.403 2.636
H 1.943 0.586 0.435
H -0.181 -1.522 0.907
H 1.511 -1.818 0.515
H 1.225 -0.733 -1.702
H 0.044 -2.023 -1.492
H -1.660 -0.317 -0.794
H -2.423 -1.402 -4.387
H -1.249 -2.255 -3.351
H -2.814 -1.687 -2.670
H -1.225 2.034 -0.974
H 1.010 2.815 -1.263
H 0.716 1.831 -2.530
H -0.965 0.975 1.200
H 0.251 2.239 1.036

Frequencies (harmonic, cm-1): 40, 44, 50, 73, 99, 144, 148, 181, 194, 217, 231, 258, 276, 290, 310, 345, 358, 399, 406, 416, 440, 483, 504, 522, 579, 637, 647, 721, 767, 776, 812, 865, 872, 915, 926, 951, 968, 976, 999, 1020, 1026, 1046, 1059, 1093, 1118, 1130, 1139, 1170, 1192, 1240, 1247, 1268, 1285, 1305, 1320, 1337, 1348, 1356, 1358, 1379, 1384, 1405, 1406, 1420, 1425, 1461, 1466, 1480, 1493, 1495, 1496, 1510, 1555, 1666, 1739, 3020, 3041, 3047, 3048, 3057, 3058, 3065, 3077, 3100, 3109, 3118, 3143, 3146, 3167, 3182, 3497, 3584, 3665
Zero-point energy: 740.5 kJ/mol
Entropy at 298.15 K (vibrations below 60 cm^-1 counted as 60): 535.1 J/(mol K)
Rotational constants (GHz): 1.331, 0.261, 0.250